# Vibrations of COC(=O)C(=O)C(=O)CCl, C5H5ClO4 (computed, gas phase, harmonic)

Vibrational wavenumbers, cm⁻¹: 18, 45, 73, 112, 135, 147, 162, 214, 309, 316, 362, 492, 500, 584, 676, 783, 827, 841, 909, 968, 1054, 1163, 1185, 1221, 1268, 1290, 1373, 1464, 1481, 1498, 1506, 1775, 1778, 1801, 3073, 3105, 3159, 3186, 3195
Zero-point energy: 63.0 kcal/mol
Entropy at 298.15 K (vibrations below 60 cm^-1 counted as 60): 439.4 J/(mol K)
Rotational constants (GHz): 2.293, 0.611, 0.599